Calculated forces (±0.00018 hartree/bohr), one bond to hydrogen stretched or pressed. Atoms in the order of the SMILES, hydrogens last

molecule                    bond     relaxed length (bohr)  length (bohr)  force on H, away from its neighbour (hartree/bohr)  energy above the relaxed shape (hartree)
CC(=O)O/C=C/N(C)CCc1ccccc1  C12–H29  2.046                  1.800          0.1291                                              0.0140